**Effects of one substituent (computed, isolated molecules, 298.15 K, from a machine-learned potential, ±2 kJ/mol)**

Bond dissociation enthalpy

substituent	molecule	product	bond dissociation enthalpy (kJ/mol)
tert-butyl	CN(C)c1ccc(C(C)(C)C)s1	CN(C)c1c[c]c(C(C)(C)C)s1 + [H]	477
4-chlorophenyl	CN(C)c1ccc(-c2ccc(Cl)cc2)s1	CN(C)c1c[c]c(-c2ccc(Cl)cc2)s1 + [H]	478
ethyl	CCc1ccc(N(C)C)s1	CCc1[c]cc(N(C)C)s1 + [H]	480
H	CN(C)c1cccs1	CN(C)c1c[c]cs1 + [H]	480
cyclopropyl	CN(C)c1ccc(C2CC2)s1	CN(C)c1c[c]c(C2CC2)s1 + [H]	480
amino	CN(C)c1ccc(N)s1	CN(C)c1c[c]c(N)s1 + [H]	481
methoxy	COc1ccc(N(C)C)s1	COc1[c]cc(N(C)C)s1 + [H]	484
ethynyl	C#Cc1ccc(N(C)C)s1	C#Cc1[c]cc(N(C)C)s1 + [H]	485
hydroxy	CN(C)c1ccc(O)s1	CN(C)c1c[c]c(O)s1 + [H]	485
methoxycarbonyl	COC(=O)c1ccc(N(C)C)s1	COC(=O)c1[c]cc(N(C)C)s1 + [H]	485
bromo	CN(C)c1ccc(Br)s1	CN(C)c1c[c]c(Br)s1 + [H]	486

substituent	molecule	product	bond dissociation enthalpy (kJ/mol)
methylsulfonyl	CS(=O)(=O)CCCCCO	CS(=O)(=O)CC[CH]CCO + [H]	401
acetyl	CC(=O)CCCCCO	CC(=O)CC[CH]CCO + [H]	404
methoxymethyl	COCCCCCCO	COCCC[CH]CCO + [H]	404
aminomethyl	NCCCCCCO	NCCC[CH]CCO + [H]	404
acetamido	CC(=O)NCCCCCO	CC(=O)NCC[CH]CCO + [H]	405
4-pyridyl	OCCCCCc1ccncc1	OCC[CH]CCc1ccncc1 + [H]	407
cyanomethyl	N#CCCCCCCO	N#CCCC[CH]CCO + [H]	410
acetoxy	CC(=O)OCCCCCO	CC(=O)OCC[CH]CCO + [H]	411
4-(trifluoromethyl)phenyl	OCCCCCc1ccc(C(F)(F)F)cc1	OCC[CH]CCc1ccc(C(F)(F)F)cc1 + [H]	411
cyano	N#CCCCCCO	N#CCC[CH]CCO + [H]	412
H	CCCCCO	CC[CH]CCO + [H]	412
bromo	OCCCCCBr	OCC[CH]CCBr + [H]	414

Proton affinity

substituent	molecule	product	proton affinity (kJ/mol)
carboxy	O=C(O)C(=O)CC(=O)C(=O)O	O=C(O)C(=O)CC(=[OH+])C(=O)O	792
H	O=CCC(=O)C(=O)O	O=C(O)C(=O)CC=[OH+]	797
hydroxy	O=C(O)CC(=O)C(=O)O	O=C(O)C(=O)CC(O)=[OH+]	813
methyl	CC(=O)CC(=O)C(=O)O	CC(=[OH+])CC(=O)C(=O)O	826
propynyl	CC#CC(=O)CC(=O)C(=O)O	CC#CC(=[OH+])CC(=O)C(=O)O	845
amino	NC(=O)CC(=O)C(=O)O	NC(=[OH+])CC(=O)C(=O)O	870